Computed conformers of Fc1ccc(CBS)cc1 (gas phase, atoms numbered as in the SMILES, hydrogens last, machine-learned potential, ±0.1 kcal/mol)

conformer: shape | relative energy (kcal/mol)
1: C4-C5-C6-B7 -90°; C5-C6-B7-S8 -108°; C6-B7-S8-H16 176° | 0.00
2: C4-C5-C6-B7 -86°; C5-C6-B7-S8 -112°; C6-B7-S8-H16 177° | 0.02
3: C4-C5-C6-B7 -90°; C5-C6-B7-S8 106°; C6-B7-S8-H16 4° | 0.17
4: C4-C5-C6-B7 -95°; C5-C6-B7-S8 -114°; C6-B7-S8-H16 -3° | 0.19
5: C4-C5-C6-B7 -99°; C5-C6-B7-S8 111°; C6-B7-S8-H16 3° | 0.21